**Vibrations (calculated, gas phase, harmonic)**

NCc1cc(N)cc(O)c1, C7H10N2O:

Frequencies (harmonic, cm-1): 50, 147, 214, 225, 237, 271, 287, 311, 365, 386, 500, 516, 534, 569, 594, 638, 672, 700, 830, 851, 856, 861, 963, 990, 1013, 1033, 1084, 1127, 1174, 1184, 1187, 1217, 1301, 1334, 1362, 1380, 1429, 1506, 1514, 1547, 1652, 1659, 1661, 1679, 2997, 3055, 3165, 3185, 3193, 3503, 3567, 3592, 3670, 3841
Zero-point energy: 4.549 eV
Entropy at 298.15 K (vibrations below 60 cm^-1 counted as 60): 399.4 J/(mol K)
Rotational constants (GHz): 1.777, 1.063, 0.680

NCc1cc(O)cc(Cc2ccccc2)c1, C14H15NO:

Frequencies (harmonic, cm-1): 10, 19, 35, 61, 140, 178, 203, 231, 244, 254, 274, 330, 360, 383, 410, 458, 489, 506, 534, 559, 586, 628, 630, 662, 708, 715, 769, 826, 848, 859, 876, 877, 894, 925, 938, 963, 980, 987, 1004, 1015, 1019, 1033, 1050, 1083, 1099, 1170, 1172, 1174, 1188, 1194, 1199, 1204, 1231, 1287, 1316, 1332, 1340, 1348, 1362, 1368, 1428, 1480, 1486, 1496, 1514, 1531, 1534, 1633, 1649, 1653, 1659, 1667, 3001, 3036, 3056, 3080, 3167, 3169, 3170, 3175, 3185, 3189, 3194, 3206, 3502, 3592, 3839
Zero-point energy: 7.056 eV
Entropy at 298.15 K (vibrations below 60 cm^-1 counted as 60): 500.3 J/(mol K)
Rotational constants (GHz): 0.839, 0.298, 0.251

NCc1cc(S)cc(C(F)(F)F)c1, C8H8F3NS:

Frequencies (harmonic, cm-1): 7, 40, 104, 134, 139, 149, 183, 201, 271, 288, 320, 334, 372, 428, 472, 507, 523, 590, 605, 647, 711, 713, 842, 848, 886, 901, 911, 928, 947, 1007, 1015, 1083, 1129, 1145, 1178, 1182, 1210, 1229, 1276, 1329, 1341, 1363, 1421, 1477, 1490, 1513, 1638, 1653, 1662, 2719, 3002, 3061, 3195, 3197, 3203, 3507, 3597
Zero-point energy: 4.080 eV
Entropy at 298.15 K (vibrations below 60 cm^-1 counted as 60): 470.0 J/(mol K)
Rotational constants (GHz): 0.816, 0.481, 0.323